Heats of reaction (computed, gas phase, 298.15 K, ±3 kJ/mol)

{"reaction": "O=CC1CCC(Br)C(F)C1 + Cl ⇌ O=CC1CCC(Cl)C(F)C1 + Br", "reaction_enthalpy_kj_per_mol": 8.0}
{"reaction": "O=CC1CCC(Br)C(F)C1 + [H][H] ⇌ OCC1CCC(Br)C(F)C1", "reaction_enthalpy_kj_per_mol": -69.5}
{"reaction": "Oc1cccc(CC2CO2)c1 + ClCl ⇌ Oc1cccc(CC2OC2Cl)c1 + Cl", "reaction_enthalpy_kj_per_mol": -128.6}
{"reaction": "Oc1cccc(CC2CO2)c1 + O[N+](=O)[O-] ⇌ O=[N+]([O-])c1c(O)cccc1CC1CO1 + O", "reaction_enthalpy_kj_per_mol": -125.4}
{"reaction": "CC#Cc1cccc(C=COC(C)=O)c1 + ClCl ⇌ CC(=O)OC=Cc1cccc(C#CCCl)c1 + Cl", "reaction_enthalpy_kj_per_mol": -99.7}
{"reaction": "CC#Cc1cccc(C=COC(C)=O)c1 + BrBr ⇌ CC#Cc1cccc(C(Br)C(Br)OC(C)=O)c1", "reaction_enthalpy_kj_per_mol": -104.4}
{"reaction": "NCc1cc(N)nc(-c2ccccc2)c1 + ClCl ⇌ NCc1cc(N)nc(-c2ccccc2Cl)c1 + Cl", "reaction_enthalpy_kj_per_mol": -113.6}
{"reaction": "NCc1cc(N)nc(-c2ccccc2)c1 + O[N+](=O)[O-] ⇌ NCc1cc(-c2ccccc2)nc(N)c1[N+](=O)[O-] + O", "reaction_enthalpy_kj_per_mol": -122.8}
{"reaction": "O=CC=CCC(F)(F)F + Br ⇌ O=CC(Br)CCC(F)(F)F", "reaction_enthalpy_kj_per_mol": -56.6}
{"reaction": "O=CC=CCC(F)(F)F + ClCl ⇌ O=CC=CC(Cl)C(F)(F)F + Cl", "reaction_enthalpy_kj_per_mol": -97.8}
{"reaction": "CSc1ccnc(N)c1 + O[N+](=O)[O-] ⇌ CSc1cc(N)ncc1[N+](=O)[O-] + O", "reaction_enthalpy_kj_per_mol": -98.5}
{"reaction": "CSc1ccnc(N)c1 + O[N+](=O)[O-] ⇌ CSc1ccnc(N)c1[N+](=O)[O-] + O", "reaction_enthalpy_kj_per_mol": -102.2}
{"reaction": "CC(C)c1ccccc1CO + O[N+](=O)[O-] ⇌ CC(C)c1c(CO)cccc1[N+](=O)[O-] + O", "reaction_enthalpy_kj_per_mol": -104.3}
{"reaction": "CC(C)c1ccccc1CO + C ⇌ CO + Cc1ccccc1C(C)C", "reaction_enthalpy_kj_per_mol": 21.4}
{"reaction": "C#CC1CCC(C(F)(F)F)CC1 + [H][H] ⇌ C=CC1CCC(C(F)(F)F)CC1", "reaction_enthalpy_kj_per_mol": -168.6}
{"reaction": "C#CC1CCC(C(F)(F)F)CC1 + ClCl ⇌ C#CC1CCC(Cl)(C(F)(F)F)CC1 + Cl", "reaction_enthalpy_kj_per_mol": -118.1}
{"reaction": "CC(C)CNC(=O)OCC(=O)O + CN ⇌ CNC(=O)COC(=O)NCC(C)C + O", "reaction_enthalpy_kj_per_mol": -33.9}
{"reaction": "CC(C)CNC(=O)OCC(=O)O + O ⇌ CC(C)CNC(=O)O + O=C(O)CO", "reaction_enthalpy_kj_per_mol": 5.7}
{"reaction": "C=CC(O)C(=O)OCC1CC1 + O ⇌ O=C(OCC1CC1)C(O)CCO", "reaction_enthalpy_kj_per_mol": -45.3}
{"reaction": "C=CC(O)C(=O)OCC1CC1 + Cl ⇌ CC(Cl)C(O)C(=O)OCC1CC1", "reaction_enthalpy_kj_per_mol": -77.1}